## Reaction enthalpies from bond strengths, computed (isolated molecules, 298.15 K, bond dissociation enthalpies in kJ/mol, ±2 kJ/mol)

C=CC=CC(=O)CC + C (methane) -> C=CC=CC + CCC=O (propanal): ΔH 42 kJ/mol
  broken: C-C in C=CC=CC(=O)CC 407, C-H in C (methane) 438
  formed: C-C in C=CC=CC 429, C-H in CCC=O (propanal) 374

C=CCC(=O)C=CCC + [H][H] (hydrogen) -> CCC=CC(C)=O + C=C (ethylene): ΔH -37 kJ/mol
  broken: C-C in C=CCC(=O)C=CCC 393, H-H in [H][H] (hydrogen) 435
  formed: C-H in CCC=CC(C)=O 403, C-H in C=C (ethylene) 462

C=CCC(=O)C=CCN + C (methane) -> CCN (ethylamine) + C=CCC(=O)C=C: ΔH 24 kJ/mol
  broken: C-C in C=CCC(=O)C=CCN 393, C-H in C (methane) 438
  formed: C-C in CCN (ethylamine) 345, C-H in C=CCC(=O)C=C 462

C=CCC=CC(=O)CC + CCl (chloromethane) -> CCC=CC(=O)CC + C=CCl (vinyl chloride): ΔH -2 kJ/mol
  broken: C-C in C=CCC=CC(=O)CC 347, C-Cl in CCl (chloromethane) 350
  formed: C-C in CCC=CC(=O)CC 303, C-Cl in C=CCl (vinyl chloride) 396